**Computed conformers of NN[C@@H]1CSCC[C@@H]1/C=N/C(=N\O)c1cn[nH]c1C(=O)C/C=N\O (isolated molecules, atoms numbered as in the SMILES, hydrogens last, from a machine-learned potential, ±0.004 eV)**

conformer: shape, relative energy (eV)
1: H25-N1-N2-C3 -45°; N1-N2-C3-C4 172°; C7-C8-C9-N10 -168°; C9-N10-C11-N12 -152°; C11-N12-O13-H37 -8°; N2 on C3 axial; C9 on C8 equatorial; hydrogen bond O13-H···N10 1.93 Å, 0.000
2: H25-N1-N2-C3 149°; N1-N2-C3-C4 -67°; C7-C8-C9-N10 -9°; C9-N10-C11-N12 72°; C11-N12-O13-H37 175°; N2 on C3 axial; C9 on C8 equatorial, 0.000
3: H25-N1-N2-C3 -35°; N1-N2-C3-C4 178°; C7-C8-C9-N10 123°; C9-N10-C11-N12 -160°; C11-N12-O13-H37 -5°; hydrogen bond N2-H···N23 2.17 Å; hydrogen bond O13-H···N10 1.95 Å, 0.022
4: H25-N1-N2-C3 152°; N1-N2-C3-C4 -65°; C7-C8-C9-N10 -151°; C9-N10-C11-N12 -75°; C11-N12-O13-H37 -176°; hydrogen bond N2-H···N10 2.23 Å, 0.107
5: H25-N1-N2-C3 153°; N1-N2-C3-C4 57°; C7-C8-C9-N10 129°; C9-N10-C11-N12 88°; C11-N12-O13-H37 -178°, 0.201